**Calculated binding of pairs of molecules (gas phase, best geometry found, against the relaxed molecules far apart, ±0.4 kJ/mol)**

pair: energy gained on contact (kJ/mol), closest contact
O=C/C=C/O with CNC(C)=O: 50.5, H···O 1.70 Å
C[SiH2][C@@H]1CO1 with F: 41.8, O···H 1.65 Å
N[C@@](O)(Br)CBr with c1cnc[nH]1: 53.8, H···N 1.71 Å
O=CCS with S: 13.8, O···H 2.27 Å
CN with OO: 41.5, N···H 1.81 Å
CN(C)CC#N with CF: 17.1, H···F 2.50 Å